Computed vibrations (isolated molecules, harmonic)

C1CO[C@@H]2NCO[C@H]3CC[C@]32C1, C9H15NO2:

Vibrational wavenumbers, cm⁻¹: 108, 141, 186, 251, 279, 309, 355, 383, 422, 428, 440, 497, 540, 586, 623, 689, 746, 825, 863, 880, 902, 904, 929, 944, 959, 970, 985, 1009, 1050, 1055, 1109, 1128, 1134, 1141, 1156, 1180, 1197, 1212, 1229, 1243, 1260, 1274, 1282, 1303, 1316, 1335, 1347, 1353, 1373, 1384, 1388, 1412, 1446, 1476, 1483, 1485, 1494, 1496, 1511, 1530, 2973, 2982, 2988, 3011, 3021, 3041, 3068, 3073, 3086, 3091, 3105, 3123, 3136, 3151, 3545
Zero-point energy: 630 kJ/mol
Entropy at 298.15 K (vibrations below 60 cm^-1 counted as 60): 394.2 J/(mol K)
Rotational constants (GHz): 1.433, 1.028, 0.754

C#C/C=C\OCC(=C)F, C7H7FO:

Vibrational wavenumbers, cm⁻¹: 22, 64, 91, 119, 260, 282, 321, 360, 450, 454, 524, 567, 611, 656, 742, 756, 766, 881, 889, 919, 926, 959, 1032, 1088, 1174, 1253, 1261, 1327, 1410, 1419, 1438, 1502, 1690, 1742, 2162, 3028, 3111, 3169, 3184, 3212, 3287, 3465
Zero-point energy: 314 kJ/mol
Entropy at 298.15 K (vibrations below 60 cm^-1 counted as 60): 402.5 J/(mol K)
Rotational constants (GHz): 4.071, 0.751, 0.713

CN[C@@]1(C)C[C@H](C)CCN[C@@]1(O)P(C)C, C11H25N2OP:

Vibrational wavenumbers, cm⁻¹: 60, 65, 105, 122, 134, 168, 177, 184, 207, 218, 229, 244, 250, 261, 280, 289, 300, 311, 315, 341, 343, 370, 386, 397, 424, 438, 484, 539, 551, 593, 667, 693, 720, 746, 800, 830, 834, 849, 862, 883, 891, 917, 932, 950, 966, 990, 998, 1012, 1036, 1064, 1091, 1098, 1116, 1130, 1155, 1158, 1198, 1205, 1206, 1258, 1269, 1302, 1305, 1313, 1320, 1328, 1337, 1365, 1396, 1400, 1405, 1412, 1414, 1458, 1461, 1466, 1474, 1481, 1488, 1492, 1492, 1501, 1504, 1505, 1511, 1513, 1523, 1523, 1530, 2987, 3014, 3020, 3021, 3024, 3032, 3040, 3041, 3054, 3062, 3065, 3084, 3097, 3100, 3101, 3102, 3111, 3114, 3123, 3132, 3146, 3155, 3510, 3556, 3810
Zero-point energy: 945 kJ/mol
Entropy at 298.15 K (vibrations below 60 cm^-1 counted as 60): 550.5 J/(mol K)
Rotational constants (GHz): 0.792, 0.434, 0.369

CN[C@@]1(C)C[C@H](C)CCN[C@]1(O)P(C)C, C11H25N2OP:

Vibrational wavenumbers, cm⁻¹: 56, 76, 92, 132, 137, 149, 173, 177, 204, 210, 237, 247, 265, 273, 295, 299, 320, 322, 335, 342, 354, 399, 408, 415, 452, 506, 524, 540, 578, 660, 693, 697, 724, 748, 789, 836, 839, 867, 889, 893, 912, 929, 933, 964, 968, 982, 1003, 1010, 1043, 1071, 1092, 1102, 1114, 1144, 1158, 1167, 1184, 1189, 1204, 1252, 1282, 1300, 1318, 1323, 1333, 1339, 1351, 1393, 1398, 1400, 1408, 1416, 1433, 1461, 1463, 1469, 1472, 1478, 1480, 1489, 1495, 1497, 1503, 1506, 1509, 1515, 1515, 1521, 1531, 3003, 3009, 3021, 3025, 3030, 3033, 3034, 3041, 3052, 3062, 3079, 3083, 3092, 3096, 3104, 3105, 3106, 3109, 3121, 3127, 3144, 3155, 3476, 3529, 3546
Zero-point energy: 947 kJ/mol
Entropy at 298.15 K (vibrations below 60 cm^-1 counted as 60): 544.8 J/(mol K)
Rotational constants (GHz): 0.772, 0.443, 0.355